Computed deprotonation enthalpies (isolated molecules, 298.15 K, ±0.02 eV):

C#CC1CC(CC)OC1=O

| ion formed | atom | deprotonation enthalpy (eV) |
| --- | --- | --- |
| C#C[C-]1CC(CC)OC1=O | C | 15.172 |
| [C-]#CC1CC(CC)OC1=O | C | 16.021 |

C#CC1CC(CN)C(=O)O1

| ion formed | atom | deprotonation enthalpy (eV) |
| --- | --- | --- |
| C#CC1C[C-](CN)C(=O)O1 | C | 15.688 |
| [C-]#CC1CC(CN)C(=O)O1 | C | 15.786 |
| C#CC1CC(C[NH-])C(=O)O1 | N | 16.517 |

C#CC1CC(CN)OC1=O

| ion formed | atom | deprotonation enthalpy (eV) |
| --- | --- | --- |
| C#C[C-]1CC(CN)OC1=O | C | 15.074 |
| [C-]#CC1CC(CN)OC1=O | C | 15.928 |
| C#CC1CC(C[NH-])OC1=O | N | 16.506 |

C#CC1CC(Cc2ccccc2)C(=O)O1

| ion formed | atom | deprotonation enthalpy (eV) |
| --- | --- | --- |
| C#CC1C[C-](Cc2ccccc2)C(=O)O1 | C | 15.580 |
| [C-]#CC1CC(Cc2ccccc2)C(=O)O1 | C | 15.822 |